**Bond strengths, computed (isolated molecules, 298.15 K, from a machine-learned potential, ±0.5 kcal/mol)**

C=C(C)C(C)=NO:

bond: radicals formed, bond dissociation enthalpy (kcal/mol)
C-C: C=[C]C(C)=NO + [CH3], 94.8
C-C: C=[C]C + C[C]=NO, 106.9
C-C: C=C(C)[C]=NO + [CH3], 95.9
N-O: C=C(C)C(C)=[N] + [OH], 62.5
C-H: [CH]=C(C)C(C)=NO + [H], 111.4
C-H: [CH2]C(=C)C(C)=NO + [H], 90.9
C-H: [CH2]C(=NO)C(=C)C + [H], 91.6
O-H: C=C(C)C(C)=N[O] + [H], 83.3

C=C(C)C(CC#N)=NO:

C-C: C=[C]C(CC#N)=NO + [CH3], 94.3
C-C: C=[C]C + N#CC[C]=NO, 109.6
C-C: C=C(C)[C]=NO + [CH2]C#N, 86.2
C-C: [CH2]C(=NO)C(=C)C + [C]#N, 107.8
N-O: C=C(C)C(=[N])CC#N + [OH], 63.6
C-H: [CH]=C(C)C(CC#N)=NO + [H], 111.5
C-H: [CH2]C(=C)C(CC#N)=NO + [H], 91.1
C-H: C=C(C)C([CH]C#N)=NO + [H], 85.7
O-H: C=C(C)C(CC#N)=N[O] + [H], 84.4

C=C(C)C(CC1CCC1)=NO:

C-C: C=[C]C(CC1CCC1)=NO + [CH3], 94.0
C-C: C=[C]C + ON=[C]CC1CCC1, 106.4
C-C: C=C(C)[C]=NO + [CH2]C1CCC1, 94.2
C-C: [CH2]C(=NO)C(=C)C + [CH]1CCC1, 79.8
N-O: C=C(C)C(=[N])CC1CCC1 + [OH], 62.4
C-H: [CH]=C(C)C(CC1CCC1)=NO + [H], 111.2
C-H: [CH2]C(=C)C(CC1CCC1)=NO + [H], 91.1
C-H: C=C(C)C([CH]C1CCC1)=NO + [H], 89.2
C-H: C=C(C)C(C[C]1CCC1)=NO + [H], 98.0
C-H: C=C(C)C(CC1[CH]CC1)=NO + [H], 100.3
C-H: C=C(C)C(CC1C[CH]C1)=NO + [H], 100.2
O-H: C=C(C)C(CC1CCC1)=N[O] + [H], 82.7

C=C(C)CC(=NO)C(C)=O:

C-C: C=[C]CC(=NO)C(C)=O + [CH3], 100.1
C-C: C=[C]C + [CH2]C(=NO)C(C)=O, 86.0
C-C: [CH2]C(=C)C + CC(=O)[C]=NO, 85.8
N-O: C=C(C)CC(=[N])C(C)=O + [OH], 62.1
C-C: C=C(C)C[C]=NO + C[C]=O, 90.4
C-C: C=C(C)CC([C]=O)=NO + [CH3], 87.5
C-H: [CH]=C(C)CC(=NO)C(C)=O + [H], 112.1
C-H: [CH2]C(=C)CC(=NO)C(C)=O + [H], 88.4
C-H: C=C(C)[CH]C(=NO)C(C)=O + [H], 87.2
O-H: C=C(C)CC(=N[O])C(C)=O + [H], 82.6
C-H: [CH2]C(=O)C(CC(=C)C)=NO + [H], 96.1

C=C(C)CC(=NO)C(F)(F)F:

C-C: C=[C]CC(=NO)C(F)(F)F + [CH3], 100.4
C-C: C=[C]C + [CH2]C(=NO)C(F)(F)F, 85.6
C-C: [CH2]C(=C)C + ON=[C]C(F)(F)F, 87.4
N-O: C=C(C)CC(=[N])C(F)(F)F + [OH], 63.6
C-C: C=C(C)C[C]=NO + F[C](F)F, 99.8
C-F: C=C(C)CC(=NO)[C](F)F + [F], 116.3
C-H: [CH]=C(C)CC(=NO)C(F)(F)F + [H], 112.4
C-H: [CH2]C(=C)CC(=NO)C(F)(F)F + [H], 89.0
C-H: C=C(C)[CH]C(=NO)C(F)(F)F + [H], 82.8
O-H: C=C(C)CC(=N[O])C(F)(F)F + [H], 84.0

C=C(C)CC(=NO)C(N)=O:

C-C: C=[C]CC(=NO)C(N)=O + [CH3], 100.3
C-C: C=[C]C + [CH2]C(=NO)C(N)=O, 85.2
C-C: [CH2]C(=C)C + NC(=O)[C]=NO, 88.3
N-O: C=C(C)CC(=[N])C(N)=O + [OH], 62.1
C-C: C=C(C)C[C]=NO + N[C]=O, 94.6
C-N: C=C(C)CC([C]=O)=NO + [NH2], 102.1
C-H: [CH]=C(C)CC(=NO)C(N)=O + [H], 112.1
C-H: [CH2]C(=C)CC(=NO)C(N)=O + [H], 88.3
C-H: C=C(C)[CH]C(=NO)C(N)=O + [H], 86.0
O-H: C=C(C)CC(=N[O])C(N)=O + [H], 83.8
N-H: C=C(C)CC(=NO)C([NH])=O + [H], 115.1

C=C(C)CC=NO:

C-C: C=[C]CC=NO + [CH3], 100.4
C-C: C=[C]C + [CH2]C=NO, 84.1
C-C: [CH2]C(=C)C + [CH]=NO, 84.0
N-O: C=C(C)CC=[N] + [OH], 61.6
C-H: [CH]=C(C)CC=NO + [H], 112.2
C-H: [CH2]C(=C)CC=NO + [H], 88.8
C-H: C=C(C)[CH]C=NO + [H], 79.6
C-H: C=C(C)C[C]=NO + [H], 104.7
O-H: C=C(C)CC=N[O] + [H], 84.1

C=CC(C)=NO:

C-C: [CH]=C + C[C]=NO, 109.5
C-C: C=C[C]=NO + [CH3], 95.7
N-O: C=CC(C)=[N] + [OH], 63.2
C-H: [CH]=CC(C)=NO + [H], 110.9
C-H: C=[C]C(C)=NO + [H], 103.9
C-H: [CH2]C(C=C)=NO + [H], 91.1
O-H: C=CC(C)=N[O] + [H], 83.7